Calculated bond dissociation enthalpies (isolated molecules, 298.15 K, some bonds left out, ±0.02 eV)

**CSCC(=O)N(C)CS(C)=O**

| bond | radicals formed | bond dissociation enthalpy (eV) |
| --- | --- | --- |
| C-H | [CH2]S(=O)CN(C)C(=O)CSC + hydrogen atom, [H] | 4.419 |
| C-H | CSCC(=O)N(C)[CH]S(C)=O + hydrogen atom, [H] | 4.169 |
| C-H | [CH2]SCC(=O)N(C)CS(C)=O + hydrogen atom, [H] | 4.100 |
| C-H | [CH2]N(CS(C)=O)C(=O)CSC + hydrogen atom, [H] | 4.090 |
| C-N | CSC[C]=O + C[N]CS(C)=O | 3.958 |
| C-N | C[N]C(=O)CSC + [CH2]S(C)=O | 3.958 |
| C-H | CS[CH]C(=O)N(C)CS(C)=O + hydrogen atom, [H] | 3.777 |
| C-C | [CH2]SC + CN([C]=O)CS(C)=O | 3.468 |
| C-S | methyl radical, [CH3] + CN(CS(C)=O)C(=O)C[S] | 3.285 |
| C-S | C[S] + [CH2]C(=O)N(C)CS(C)=O | 3.040 |
| C-S | CSCC(=O)N(C)C[S]=O + methyl radical, [CH3] | 2.472 |
| C-S | [CH2]N(C)C(=O)CSC + C[S]=O | 2.116 |

**N#Cc1cccc(-c2ccccc2)n1**

| bond | radicals formed | bond dissociation enthalpy (eV) |
| --- | --- | --- |
| C-C | [C]#N + [c]1cccc(-c2ccccc2)n1 | 5.459 |
| C-C | N#Cc1ccc[c]n1 + phenyl radical, [c]1ccccc1 | 5.002 |
| C-H | N#Cc1[c]ccc(-c2ccccc2)n1 + hydrogen atom, [H] | 4.991 |
| C-H | N#Cc1cccc(-c2cc[c]cc2)n1 + hydrogen atom, [H] | 4.901 |
| C-H | N#Cc1cccc(-c2c[c]ccc2)n1 + hydrogen atom, [H] | 4.895 |
| C-H | N#Cc1c[c]cc(-c2ccccc2)n1 + hydrogen atom, [H] | 4.893 |
| C-H | N#Cc1cc[c]c(-c2ccccc2)n1 + hydrogen atom, [H] | 4.868 |
| C-H | N#Cc1cccc(-c2[c]cccc2)n1 + hydrogen atom, [H] | 4.829 |

**C=CCC(C=O)C(N)=O**

| bond | radicals formed | bond dissociation enthalpy (eV) |
| --- | --- | --- |
| N-H | C=CCC(C=O)C([NH])=O + hydrogen atom, [H] | 4.959 |
| C-H | [CH]=CCC(C=O)C(N)=O + hydrogen atom, [H] | 4.805 |
| C-H | C=[C]CC(C=O)C(N)=O + hydrogen atom, [H] | 4.697 |
| C-C | vinyl radical, [CH]=C + [CH2]C(C=O)C(N)=O | 4.397 |
| C-N | C=CCC([C]=O)C=O + amino radical, [NH2] | 4.396 |
| C-H | C=CCC([C]=O)C(N)=O + hydrogen atom, [H] | 3.924 |
| C-H | C=C[CH]C(C=O)C(N)=O + hydrogen atom, [H] | 3.730 |
| C-H | C=CC[C](C=O)C(N)=O + hydrogen atom, [H] | 3.710 |
| C-C | C=CC[CH]C=O + N[C]=O | 3.380 |
| C-C | C=CC[CH]C(N)=O + formyl radical, [CH]=O | 3.376 |
| C-C | allyl radical, [CH2]C=C + NC(=O)[CH]C=O | 2.808 |

**NC(=O)N1C=CC=CC1**

| bond | radicals formed | bond dissociation enthalpy (eV) |
| --- | --- | --- |
| C-H | NC(=O)N1C=[C]C=CC1 + hydrogen atom, [H] | 4.990 |
| C-H | NC(=O)N1C=C[C]=CC1 + hydrogen atom, [H] | 4.854 |
| C-H | NC(=O)N1C=CC=[C]C1 + hydrogen atom, [H] | 4.851 |
| C-H | NC(=O)N1[C]=CC=CC1 + hydrogen atom, [H] | 4.668 |
| N-H | [NH]C(=O)N1C=CC=CC1 + hydrogen atom, [H] | 4.374 |
| C-N | amino radical, [NH2] + O=[C]N1C=CC=CC1 | 4.197 |
| C-N | N[C]=O + C1=CC[N]C=C1 | 3.056 |
| C-H | NC(=O)N1[CH]C=CC=C1 + hydrogen atom, [H] | 3.040 |

**NC(=O)CNC(=O)C(N)c1ccc(F)cc1**

| bond | radicals formed | bond dissociation enthalpy (eV) |
| --- | --- | --- |
| C-F | NC(=O)CNC(=O)C(N)c1cc[c]cc1 + fluorine atom, [F] | 5.443 |
| C-H | NC(=O)CNC(=O)C(N)c1c[c]c(F)cc1 + hydrogen atom, [H] | 5.007 |
| N-H | [NH]C(=O)CNC(=O)C(N)c1ccc(F)cc1 + hydrogen atom, [H] | 4.919 |
| C-H | NC(=O)CNC(=O)C(N)c1[c]cc(F)cc1 + hydrogen atom, [H] | 4.901 |
| N-H | NC(=O)C[N]C(=O)C(N)c1ccc(F)cc1 + hydrogen atom, [H] | 4.752 |
| C-N | amino radical, [NH2] + NC(C(=O)NC[C]=O)c1ccc(F)cc1 | 4.362 |
| N-H | [NH]C(C(=O)NCC(N)=O)c1ccc(F)cc1 + hydrogen atom, [H] | 4.342 |
| C-N | [NH]CC(N)=O + NC([C]=O)c1ccc(F)cc1 | 4.270 |
| C-N | [CH2]C(N)=O + [NH]C(=O)C(N)c1ccc(F)cc1 | 4.196 |
| C-C | N[CH]C(=O)NCC(N)=O + Fc1cc[c]cc1 | 3.888 |
| C-H | NC(=O)[CH]NC(=O)C(N)c1ccc(F)cc1 + hydrogen atom, [H] | 3.677 |
| C-C | N[C]=O + [CH2]NC(=O)C(N)c1ccc(F)cc1 | 3.536 |
| C-H | N[C](C(=O)NCC(N)=O)c1ccc(F)cc1 + hydrogen atom, [H] | 3.306 |
| C-N | NC(=O)CNC(=O)[CH]c1ccc(F)cc1 + amino radical, [NH2] | 3.128 |
| C-C | NC(=O)CN[C]=O + N[CH]c1ccc(F)cc1 | 3.111 |

**OB(O)OCC1CCC1**

| bond | radicals formed | bond dissociation enthalpy (eV) |
| --- | --- | --- |
| B-O | hydroxyl radical, [OH] + O[B]OCC1CCC1 | 6.478 |
| B-O | O[B]O + [O]CC1CCC1 | 5.875 |
| O-H | [O]B(O)OCC1CCC1 + hydrogen atom, [H] | 5.190 |
| C-H | OB(O)OCC1[CH]CC1 + hydrogen atom, [H] | 4.340 |
| C-H | OB(O)OCC1C[CH]C1 + hydrogen atom, [H] | 4.329 |
| C-H | OB(O)OC[C]1CCC1 + hydrogen atom, [H] | 4.300 |
| C-O | [O]B(O)O + [CH2]C1CCC1 | 4.169 |
| C-H | OB(O)O[CH]C1CCC1 + hydrogen atom, [H] | 4.131 |
| C-C | [CH2]OB(O)O + [CH]1CCC1 | 3.862 |